## Deprotonation enthalpies, computed (gas phase, 298.15 K, ±0.02 eV)

### N#CCC1=CC1c1ccncc1

ion formed	atom	deprotonation enthalpy (eV)
N#C[CH-]C1=CC1c1ccncc1	C	14.647

### N#CCC1C=C1

ion formed	atom	deprotonation enthalpy (eV)
N#C[CH-]C1C=C1	C	16.041

### N#CCC1C=C1B(O)O

ion formed	atom	deprotonation enthalpy (eV)
N#CCC1C=C1B([O-])O	O	15.286
N#C[CH-]C1C=C1B(O)O	C	15.670